**Geometry, computed (isolated molecules, Å, at the energy minimum)**

COc1ccc([C@@H]2C=C[C@@H](CO)C=C2)cc1, C14H16O2:

32
C14H16O2
H 3.3017 -0.1001 -1.7510
C -0.3434 0.1522 0.7023
C -0.7553 0.2854 2.0191
H 0.8061 -1.5602 1.1589
O -2.9258 3.2475 1.7335
C -1.6737 2.0941 0.1358
C 2.7174 -2.5950 -2.8669
H 2.2657 -3.2387 -3.6208
H -0.9930 -2.2948 -0.4747
C 0.5972 -0.9576 0.2679
C 2.3759 -0.5839 -1.4579
H -2.0432 2.8097 -0.5846
C 1.7363 -1.4844 -2.4717
C -0.0535 -1.8379 -0.7616
H 1.5515 -0.9107 -3.3886
H -0.5070 0.9866 -1.2691
H -3.9048 2.5108 3.4082
C -0.8173 1.0760 -0.2357
H -1.9198 1.3791 3.4491
C -3.3561 3.3922 3.0719
H -4.0148 4.2540 3.0827
C -2.0814 2.2148 1.4676
C 0.4427 -2.0558 -1.9785
H 3.6136 -2.1392 -3.3019
C 1.8913 -0.3788 -0.2316
H -2.5126 3.5705 3.7412
C -1.6212 1.3085 2.4148
H 2.4179 0.2788 0.4501
O 3.0567 -3.4332 -1.7819
H -0.4024 -0.4179 2.7630
H 3.2442 -2.8675 -1.0275
H -0.0928 -2.7044 -2.6622

Rotational constants (GHz): 2.001, 0.210, 0.205

NC[C@H]1COC(=O)[C@@H]1C(N)=O, C6H10N2O3:

21
C6H10N2O3
H -0.8165 -2.0554 0.1091
H 0.7790 -0.4584 1.0946
H -2.7696 2.0899 1.9626
O -1.6890 -0.1566 1.7886
C 1.6835 0.1820 -0.7532
C 0.0679 -1.7475 -0.4539
N 1.1925 -2.6788 -0.3633
C 0.2957 1.9633 -0.3625
C 0.5099 -0.3854 0.0384
O 1.5485 1.6199 -0.6863
H 2.6560 -0.0713 -0.3487
H -1.8067 2.7786 0.6837
N -2.1753 1.9706 1.1620
O -0.0682 3.1079 -0.3055
C -1.5088 0.8011 1.0604
C -0.5320 0.7122 -0.1076
H -1.1332 0.5587 -1.0112
H -0.2152 -1.6656 -1.5063
H 0.9599 -3.5564 -0.8077
H 1.6423 -0.1146 -1.8015
H 1.3794 -2.8943 0.6082

Rotational constants (GHz): 1.525, 0.958, 0.620

CN(CC(N)=O)c1ncn[nH]1, C5H9N5O:

20
C5H9N5O
H 0.5908 1.9438 0.4611
H 1.7169 -0.6835 2.6228
H -1.8992 -1.2926 -1.6049
N -1.9162 -0.7703 -0.7505
C 1.1278 1.1762 -0.0902
H 0.9758 -1.4710 -1.4103
H 1.5789 -0.0686 -2.2969
H 1.8307 1.6373 -0.7787
C 0.6933 -0.5117 -1.8519
O 3.0016 -0.1921 0.5226
C -1.0052 0.0856 -0.2465
C 1.9231 0.2721 0.8474
C -2.6586 -0.0302 1.0438
N 1.3125 0.0185 2.0290
H -3.3022 0.1448 1.8876
N -3.0028 -0.8466 0.0772
N 0.1602 0.4190 -0.8721
H -0.0342 -0.6761 -2.6462
H 0.3444 0.2787 2.1449
N -1.4375 0.5667 0.9116

Rotational constants (GHz): 2.159, 0.818, 0.668

CN(C)CO[C@]1(S(C)(=O)=O)CNC[C@H]1C[Si](C)(C)C, C12H28N2O3SSi:

47
C12H28N2O3SSi
H -2.1499 -1.4777 -1.6056
H 1.5248 -1.7302 -2.0299
S 0.4630 -2.2734 1.4156
C 4.2388 1.0706 0.5095
N -0.3733 -2.5816 -1.7999
C -1.7034 2.8096 -0.2997
H -0.8155 -3.2268 -1.1558
H -3.0760 0.7574 -2.4031
O 0.3778 -1.3768 2.5364
H -4.4894 0.6678 1.6394
H 0.9308 1.0291 0.9257
C -1.5580 -0.1209 0.5052
H 4.9141 1.9042 0.3242
C 2.5286 2.1178 -0.8233
H 2.8052 -2.4995 1.5463
C -3.7118 0.8773 -1.5251
O 1.9374 -0.5804 0.0666
H -0.9354 -0.7646 -2.6635
H -2.3472 3.6684 -0.4963
H -2.1315 -1.0143 0.7697
H -1.0491 2.6895 -1.1655
Si -2.7233 1.2705 0.0138
H 4.4518 0.6695 1.4992
C 0.9450 -2.2805 -1.2848
H -0.0561 0.4383 -0.9361
H 3.2064 2.9421 -1.0389
H -3.3476 1.8032 2.3537
H -4.4134 1.6872 -1.7340
H 2.1853 0.2775 1.9367
C -3.8921 1.5590 1.4406
H 1.5131 2.5115 -0.7907
H -4.2923 -0.0387 -1.4042
H -4.5787 2.3802 1.2295
O -0.6057 -3.2057 1.1646
C -1.0832 -1.3037 -1.7263
H -1.0902 0.2046 1.4379
C 1.9286 0.5936 0.9278
H 2.5988 1.3884 -1.6395
N 2.8675 1.5492 0.4692
C 0.7529 -1.3063 -0.1034
H 1.8992 -3.5901 2.6345
H -1.0792 3.0548 0.5620
C -0.4970 -0.4819 -0.5411
H 2.0341 -3.9878 0.9004
H 4.4362 0.2907 -0.2352
H 1.4927 -3.1853 -1.0341
C 1.9674 -3.1858 1.6272

Rotational constants (GHz): 0.364, 0.253, 0.199